**Calculated dissociation curves of C=CN(C)CS and trimethylamine, CN(C)C, S···N (gas phase, molecules kept rigid in the shapes that they have in contact, zero with the same shapes far apart, ±0.4 kJ/mol)**

{"distance_angstrom": 3.02, "energy_kj_per_mol": -12}
{"distance_angstrom": 3.22, "energy_kj_per_mol": -22}
{"distance_angstrom": 3.42, "energy_kj_per_mol": -24}
{"distance_angstrom": 3.62, "energy_kj_per_mol": -23}
{"distance_angstrom": 3.82, "energy_kj_per_mol": -20}
{"distance_angstrom": 4.12, "energy_kj_per_mol": -15}
{"distance_angstrom": 4.42, "energy_kj_per_mol": -11}
{"distance_angstrom": 4.92, "energy_kj_per_mol": -6}
{"distance_angstrom": 5.42, "energy_kj_per_mol": -4}
{"distance_angstrom": 6.42, "energy_kj_per_mol": -1}
{"distance_angstrom": 7.42, "energy_kj_per_mol": -1}
{"distance_angstrom": 9.42, "energy_kj_per_mol": 0}